**Computed geometry and vibrations (isolated molecules, Å, at the energy minimum)**

C[C@H](CC(=O)O)OS(C)(=O)=O, C5H10O5S

Vibrational wavenumbers, cm⁻¹: 31, 43, 90, 108, 164, 186, 223, 238, 274, 308, 327, 350, 432, 468, 479, 534, 537, 571, 648, 674, 747, 814, 886, 924, 944, 981, 993, 998, 1082, 1124, 1167, 1192, 1213, 1256, 1298, 1363, 1370, 1398, 1419, 1424, 1443, 1458, 1461, 1467, 1496, 1514, 1814, 3049, 3062, 3072, 3097, 3120, 3129, 3158, 3178, 3190, 3768
Zero-point energy: 4.448 eV
Entropy at 298.15 K (vibrations below 60 cm^-1 counted as 60): 453.2 J/(mol K)
Rotational constants (GHz): 1.564, 0.664, 0.546

21
C[C@H](CC(=O)O)OS(C)(=O)=O
C 0.8366 1.6866 1.4649
C 0.5299 0.6748 0.3852
C 0.5803 1.2798 -0.9990
C 0.4324 0.2538 -2.0875
O 0.6389 -0.9264 -1.9685
O 0.0643 0.8146 -3.2515
O -0.8367 0.1976 0.5409
S -1.1088 -1.0612 1.4648
C -1.0022 -2.3948 0.3269
O -0.0449 -1.1801 2.4076
O -2.4547 -0.9291 1.8939
H 0.7602 1.2232 2.4440
H 0.1374 2.5198 1.4082
H 1.8490 2.0683 1.3356
H 1.2034 -0.1784 0.4465
H 1.5441 1.7715 -1.1465
H -0.1895 2.0417 -1.1119
H 0.0233 0.1014 -3.9014
H -1.7762 -2.2669 -0.4229
H -0.0189 -2.3948 -0.1324
H -1.1680 -3.3013 0.9029

C[C@H](CC(=O)O)S(C)(=O)=O, C5H10O4S

Vibrational wavenumbers, cm⁻¹: 43, 54, 78, 135, 188, 214, 227, 243, 265, 318, 338, 419, 469, 518, 530, 532, 624, 661, 736, 785, 891, 905, 944, 967, 975, 1044, 1120, 1146, 1165, 1181, 1246, 1265, 1327, 1350, 1356, 1370, 1415, 1431, 1461, 1466, 1470, 1506, 1516, 1813, 3054, 3063, 3066, 3083, 3116, 3135, 3142, 3168, 3183, 3772
Zero-point energy: 4.308 eV
Entropy at 298.15 K (vibrations below 60 cm^-1 counted as 60): 439.9 J/(mol K)
Rotational constants (GHz): 2.312, 0.649, 0.606

20
C[C@H](CC(=O)O)S(C)(=O)=O
C -1.1622 -0.5679 -0.8406
C -0.1149 0.1705 -0.0214
C 1.2698 0.1109 -0.6531
C 1.3481 0.9783 -1.8788
O 0.5337 1.7983 -2.2143
O 2.4774 0.7446 -2.5708
S 0.0454 -0.5206 1.6220
C -1.5392 -0.2690 2.3617
O 0.9917 0.2852 2.3407
O 0.2624 -1.9343 1.4978
H -1.1839 -0.1537 -1.8462
H -2.1589 -0.4567 -0.4180
H -0.9206 -1.6281 -0.8918
H -0.3943 1.2141 0.1286
H 1.5366 -0.9117 -0.9189
H 2.0314 0.4668 0.0433
H 2.4727 1.3559 -3.3180
H -1.7864 0.7886 2.3312
H -1.4251 -0.5976 3.3920
H -2.2839 -0.8737 1.8547

C[C@H](CC(C)(C)C)C(F)(F)F, C8H15F3

Vibrational wavenumbers, cm⁻¹: 41, 64, 84, 179, 206, 229, 236, 252, 267, 285, 297, 304, 367, 375, 407, 435, 470, 480, 567, 586, 667, 764, 819, 887, 915, 950, 951, 961, 976, 1024, 1043, 1060, 1115, 1137, 1169, 1210, 1228, 1247, 1289, 1307, 1318, 1338, 1387, 1404, 1407, 1420, 1422, 1434, 1487, 1489, 1491, 1496, 1508, 1515, 1516, 1517, 1526, 3023, 3025, 3030, 3035, 3052, 3072, 3081, 3099, 3101, 3102, 3103, 3108, 3109, 3132, 3140
Zero-point energy: 6.059 eV
Entropy at 298.15 K (vibrations below 60 cm^-1 counted as 60): 455.5 J/(mol K)
Rotational constants (GHz): 1.791, 0.651, 0.595

26
C[C@H](CC(C)(C)C)C(F)(F)F
C 1.8188 0.1292 -1.6842
C 0.5350 -0.5250 -1.1858
C 0.4307 -0.5263 0.3491
C -0.5624 0.4834 0.9452
C -0.2420 1.9060 0.4922
C -1.9924 0.1223 0.5474
C -0.4407 0.4084 2.4660
C 0.4268 -1.9305 -1.7238
F -0.7350 -2.5054 -1.3786
F 0.4893 -1.9608 -3.0626
F 1.4060 -2.7264 -1.2693
H 1.8565 0.1636 -2.7709
H 2.6880 -0.4195 -1.3237
H 1.8813 1.1467 -1.3049
H -0.3218 -0.0045 -1.6168
H 0.1436 -1.5180 0.7039
H 1.4228 -0.3282 0.7620
H -0.3245 2.0170 -0.5898
H 0.7696 2.1904 0.7872
H -0.9361 2.6129 0.9483
H -2.6986 0.8128 1.0102
H -2.2405 -0.8884 0.8739
H -2.1435 0.1708 -0.5312
H 0.5667 0.6754 2.7889
H -1.1418 1.0938 2.9435
H -0.6559 -0.5994 2.8239